**Heats of reaction (computed, gas phase, 298.15 K, ±0.02 eV)**

reaction	type	reaction enthalpy (eV)	Gibbs energy of reaction (eV)
C#CCC(Br)C(Br)CS ⇌ C#CCC=CCS + bromine, BrBr	reverse of the addition of bromine to the C=C bond	1.192	0.694
C#CCCCCS ⇌ C#CCC=CCS + hydrogen, [H][H]	reverse of the hydrogenation of the C=C bond	1.247	0.848
C#CCC(Br)CCS ⇌ C#CCC=CCS + hydrogen bromide, Br	reverse of the addition of hydrogen bromide to the C=C bond	0.777	0.287
C#CCC(O)CCS ⇌ C#CCC=CCS + water, O	reverse of the addition of water to the C=C bond	0.529	0.030
CC(=O)NC(Cl)CCS ⇌ CC(=O)NC=CCS + hydrogen chloride, Cl	reverse of the addition of hydrogen chloride to the C=C bond	0.589	0.098
O=C(CCl)NC=CCS + hydrogen chloride, Cl ⇌ CC(=O)NC=CCS + chlorine, ClCl	reverse of the chlorination of a saturated carbon	1.144	1.103
ethane, CC + O=CNC=CCS ⇌ CC(=O)NC=CCS + methane, C	reverse of the exchange of groups with methane	-0.408	-0.395
CC(=O)NC(Br)CCS ⇌ CC(=O)NC=CCS + hydrogen bromide, Br	reverse of the addition of hydrogen bromide to the C=C bond	0.668	0.174
CC(=O)OCC(Cl)CS ⇌ CC(=O)OC=CCS + hydrogen chloride, Cl	reverse of the addition of hydrogen chloride to the C=C bond	0.651	0.163
vinyl acetate, C=COC(C)=O + CCS ⇌ CC(=O)OC=CCS + methane, C	reverse of the exchange of groups with methane	-0.187	-0.095
CC(=O)OC(Br)C(Br)CS ⇌ CC(=O)OC=CCS + bromine, BrBr	reverse of the addition of bromine to the C=C bond	1.210	0.692
CC(=O)OCCCS ⇌ CC(=O)OC=CCS + hydrogen, [H][H]	reverse of the hydrogenation of the C=C bond	1.256	0.870
CC(C)C1CC=CCC1CS ⇌ CC(C)C=CCS + 1,3-butadiene, C=CC=C	reverse of the Diels-Alder reaction with 1,3-butadiene	1.591	0.908
CC(C)CCCS ⇌ CC(C)C=CCS + hydrogen, [H][H]	reverse of the hydrogenation of the C=C bond	1.190	0.817
CC=CC(C)C + methanethiol, CS ⇌ CC(C)C=CCS + methane, C	reverse of the exchange of groups with methane	-0.164	-0.073
CC(C)CC(Br)CS ⇌ CC(C)C=CCS + hydrogen bromide, Br	reverse of the addition of hydrogen bromide to the C=C bond	0.746	0.261
CCCC(Cl)CS ⇌ CCC=CCS + hydrogen chloride, Cl	reverse of the addition of hydrogen chloride to the C=C bond	0.667	0.188
CCC=CC(S)Cl + hydrogen chloride, Cl ⇌ CCC=CCS + chlorine, ClCl	reverse of the chlorination of a saturated carbon	1.190	1.159
CC(Cl)C=CCS + hydrogen chloride, Cl ⇌ CCC=CCS + chlorine, ClCl	reverse of the chlorination of a saturated carbon	1.341	1.309
CCC(Cl)CCS ⇌ CCC=CCS + hydrogen chloride, Cl	reverse of the addition of hydrogen chloride to the C=C bond	0.674	0.205
COCC1CC=CCC1CS ⇌ COCC=CCS + 1,3-butadiene, C=CC=C	reverse of the Diels-Alder reaction with 1,3-butadiene	1.721	1.045
COCCCCS ⇌ COCC=CCS + hydrogen, [H][H]	reverse of the hydrogenation of the C=C bond	1.263	0.876
C=CCS + CCOC ⇌ COCC=CCS + methane, C	reverse of the exchange of groups with methane	-0.157	-0.078
COCCC(Cl)CS ⇌ COCC=CCS + hydrogen chloride, Cl	reverse of the addition of hydrogen chloride to the C=C bond	0.754	0.249
C=CS(C)=O + CCS ⇌ CS(=O)C=CCS + methane, C	reverse of the exchange of groups with methane	-0.208	-0.134
CS(=O)CC(O)CS ⇌ CS(=O)C=CCS + water, O	reverse of the addition of water to the C=C bond	0.658	0.129
CS(=O)CC(Cl)CS ⇌ CS(=O)C=CCS + hydrogen chloride, Cl	reverse of the addition of hydrogen chloride to the C=C bond	0.732	0.220
CS(=O)CCCS ⇌ CS(=O)C=CCS + hydrogen, [H][H]	reverse of the hydrogenation of the C=C bond	1.299	0.924
C[Si](C)(C)CCCS ⇌ C[Si](C)(C)C=CCS + hydrogen, [H][H]	reverse of the hydrogenation of the C=C bond	1.235	0.873
CC=C[Si](C)(C)C + methanethiol, CS ⇌ C[Si](C)(C)C=CCS + methane, C	reverse of the exchange of groups with methane	-0.122	-0.021
C[Si](C)(C)C(Cl)CCS ⇌ C[Si](C)(C)C=CCS + hydrogen chloride, Cl	reverse of the addition of hydrogen chloride to the C=C bond	0.652	0.168
C[Si](C)(C)C=CC(S)Cl + hydrogen chloride, Cl ⇌ C[Si](C)(C)C=CCS + chlorine, ClCl	reverse of the chlorination of a saturated carbon	1.225	1.189